Acidities, calculated (gas phase, 298.15 K, ±0.6 kcal/mol)

O=C1C(Cc2ccccc2)CCC1C1CC1

| ion formed | atom | deprotonation enthalpy (kcal/mol) |
| --- | --- | --- |
| O=C1[C-](Cc2ccccc2)CCC1C1CC1 | C | 357.7 |
| O=C1[C-](C2CC2)CCC1Cc1ccccc1 | C | 358.1 |

CC(C)c1ncccc1Cc1ncc(S(C)(=O)=O)nn1

| ion formed | atom | deprotonation enthalpy (kcal/mol) |
| --- | --- | --- |
| [CH2-]S(=O)(=O)c1cnc(Cc2cccnc2C(C)C)nn1 | C | 351.5 |

CSC1CN(S(C)(=O)=O)CCO1

| ion formed | atom | deprotonation enthalpy (kcal/mol) |
| --- | --- | --- |
| [CH2-]S(=O)(=O)N1CCOC(SC)C1 | C | 361.2 |

NCCC=NCC=O

| ion formed | atom | deprotonation enthalpy (kcal/mol) |
| --- | --- | --- |
| NCCC=N[CH-]C=O | C | 348.3 |
| [NH-]CCC=NCC=O | N | 385.3 |

NC(=O)C(CBr)C(=O)NCc1ccccc1

| ion formed | atom | deprotonation enthalpy (kcal/mol) |
| --- | --- | --- |
| NC(=O)C(CBr)C(=O)[N-]Cc1ccccc1 | N | 340.9 |
| [NH-]C(=O)C(CBr)C(=O)NCc1ccccc1 | N | 342.7 |

NC(=O)C1CCC(CC(=O)O)C1

| ion formed | atom | deprotonation enthalpy (kcal/mol) |
| --- | --- | --- |
| NC(=O)C1CCC(CC(=O)[O-])C1 | O | 335.1 |
| [NH-]C(=O)C1CCC(CC(=O)O)C1 | N | 339.7 |
| NC(=O)[C-]1CCC(CC(=O)O)C1 | C | 356.4 |
| NC(=O)C1CCC([CH-]C(=O)O)C1 | C | 359.8 |

NCc1ccncc1Br

| ion formed | atom | deprotonation enthalpy (kcal/mol) |
| --- | --- | --- |
| [NH-]Cc1ccncc1Br | N | 380.2 |

CC(C)CC(=O)C(=O)CCc1ccccc1

| ion formed | atom | deprotonation enthalpy (kcal/mol) |
| --- | --- | --- |
| CC(C)CC(=O)C(=O)[CH-]Cc1ccccc1 | C | 348.0 |
| CC(C)[CH-]C(=O)C(=O)CCc1ccccc1 | C | 349.5 |

CNc1cccc(Cc2ccccc2)c1

| ion formed | atom | deprotonation enthalpy (kcal/mol) |
| --- | --- | --- |
| C[N-]c1cccc(Cc2ccccc2)c1 | N | 362.6 |